Computed conformers (isolated molecules, atoms numbered as in the SMILES, hydrogens last, ±0.4 kJ/mol)

CNc1nsc2c1CCOCC2:

conformer: shape; ΔE (kJ/mol)
1: C1-N2-C3-N4 11°; 0.00
2: C1-N2-C3-N4 114°; 9.38
3: C1-N2-C3-N4 12°; 11.05
4: C1-N2-C3-N4 108°; 13.64
5: C1-N2-C3-N4 119°; 20.61

CNc1nsnc1CNc1ccccc1:

conformer: shape | ΔE (kJ/mol)
1: C1-N2-C3-N4 13°; N6-C7-C8-N9 -138°; C7-C8-N9-C10 78°; C8-N9-C10-C11 166° | 0.00
2: C1-N2-C3-N4 11°; N6-C7-C8-N9 -125°; C7-C8-N9-C10 -179°; C8-N9-C10-C11 16° | 2.85
3: C1-N2-C3-N4 -11°; N6-C7-C8-N9 124°; C7-C8-N9-C10 -179°; C8-N9-C10-C11 161° | 2.91
4: C1-N2-C3-N4 -11°; N6-C7-C8-N9 95°; C7-C8-N9-C10 76°; C8-N9-C10-C11 -123° | 6.79
5: C1-N2-C3-N4 -13°; N6-C7-C8-N9 94°; C7-C8-N9-C10 74°; C8-N9-C10-C11 -120° | 6.83

CNc1nsnc1N[C@@H]1[C@@H]([C@@H](OC(N)=O)P(C)C)C[C@@]1(F)Cl:

1: C1-N2-C3-N4 11°; N6-C7-N8-C9 116°; C7-N8-C9-C10 -79°; C9-C10-C11-O12 173°; C10-C11-O12-C13 -104° | 0.00
2: C1-N2-C3-N4 9°; N6-C7-N8-C9 8°; C7-N8-C9-C10 -157°; C9-C10-C11-O12 51°; C10-C11-O12-C13 -125° | 4.01
3: C1-N2-C3-N4 7°; N6-C7-N8-C9 5°; C7-N8-C9-C10 32°; C9-C10-C11-O12 176°; C10-C11-O12-C13 -128° | 7.51
4: C1-N2-C3-N4 8°; N6-C7-N8-C9 10°; C7-N8-C9-C10 -81°; C9-C10-C11-O12 172°; C10-C11-O12-C13 -116° | 8.75
5: C1-N2-C3-N4 9°; N6-C7-N8-C9 7°; C7-N8-C9-C10 -161°; C9-C10-C11-O12 61°; C10-C11-O12-C13 -143° | 12.74

CNc1nsnc1N[C@@H]1[C@@H]([C@H](OC(N)=O)P(C)C)C[C@@]1(F)Cl:

1: C1-N2-C3-N4 8°; N6-C7-N8-C9 128°; C7-N8-C9-C10 -102°; C9-C10-C11-O12 -57°; C10-C11-O12-C13 110° | 0.00
2: C1-N2-C3-N4 -9°; N6-C7-N8-C9 -126°; C7-N8-C9-C10 180°; C9-C10-C11-O12 -69°; C10-C11-O12-C13 94°; hydrogen bond N2-H···O15 1.95 Å | 2.52
3: C1-N2-C3-N4 8°; N6-C7-N8-C9 9°; C7-N8-C9-C10 -160°; C9-C10-C11-O12 -59°; C10-C11-O12-C13 100° | 10.34
4: C1-N2-C3-N4 8°; N6-C7-N8-C9 6°; C7-N8-C9-C10 -166°; C9-C10-C11-O12 -165°; C10-C11-O12-C13 81° | 11.27
5: C1-N2-C3-N4 -6°; N6-C7-N8-C9 -3°; C7-N8-C9-C10 40°; C9-C10-C11-O12 53°; C10-C11-O12-C13 125° | 12.53

CNc1nsnc1N[C@@H]1[C@@H]([C@H](OC(N)=O)P(C)C)C[C@]1(F)Cl:

1: C1-N2-C3-N4 9°; N6-C7-N8-C9 8°; C7-N8-C9-C10 -165°; C9-C10-C11-O12 54°; C10-C11-O12-C13 110° | 0.00
2: C1-N2-C3-N4 7°; N6-C7-N8-C9 128°; C7-N8-C9-C10 -97°; C9-C10-C11-O12 -58°; C10-C11-O12-C13 115° | 4.23
3: C1-N2-C3-N4 9°; N6-C7-N8-C9 5°; C7-N8-C9-C10 -159°; C9-C10-C11-O12 56°; C10-C11-O12-C13 105° | 7.50
4: C1-N2-C3-N4 9°; N6-C7-N8-C9 8°; C7-N8-C9-C10 -171°; C9-C10-C11-O12 -64°; C10-C11-O12-C13 95° | 10.92
5: C1-N2-C3-N4 16°; N6-C7-N8-C9 107°; C7-N8-C9-C10 -68°; C9-C10-C11-O12 -31°; C10-C11-O12-C13 109° | 11.69

CNc1nsnc1OC[C@@H]([C@@](C)(O)NC)[Si](C)(C)C:

1: C1-N2-C3-N4 15°; N6-C7-O8-C9 4°; C7-O8-C9-C10 -178°; O8-C9-C10-C11 -79°; C9-C10-C11-C12 -171° | 0.00
2: C1-N2-C3-N4 14°; N6-C7-O8-C9 -2°; C7-O8-C9-C10 176°; O8-C9-C10-C11 -86°; C9-C10-C11-C12 53° | 0.40
3: C1-N2-C3-N4 130°; N6-C7-O8-C9 20°; C7-O8-C9-C10 72°; O8-C9-C10-C11 51°; C9-C10-C11-C12 42° | 2.65
4: C1-N2-C3-N4 15°; N6-C7-O8-C9 -1°; C7-O8-C9-C10 179°; O8-C9-C10-C11 79°; C9-C10-C11-C12 -40° | 3.09
5: C1-N2-C3-N4 15°; N6-C7-O8-C9 15°; C7-O8-C9-C10 110°; O8-C9-C10-C11 -77°; C9-C10-C11-C12 -58° | 3.97